Calculated conformers (isolated molecules, atoms numbered as in the SMILES, hydrogens last, machine-learned potential, ±0.1 kcal/mol)

**O=CC(=O)/C=C\[C@H](O)[N+](=O)[O-]**

| conformer | shape | ΔE (kcal/mol) |
| --- | --- | --- |
| 1 | O1-C2-C3-O4 180°; C2-C3-C5-C6 -178°; C5-C6-C7-O8 27°; C6-C7-O8-H16 -47°; C6-C7-N9-O10 -75°; hydrogen bond O8-H···O4 1.74 Å | 0.00 |
| 2 | O1-C2-C3-O4 179°; C2-C3-C5-C6 178°; C5-C6-C7-O8 -155°; C6-C7-O8-H16 -165°; C6-C7-N9-O10 -33° | 0.09 |
| 3 | O1-C2-C3-O4 161°; C2-C3-C5-C6 -49°; C5-C6-C7-O8 -26°; C6-C7-O8-H16 -86°; C6-C7-N9-O10 -73°; hydrogen bond O8-H···O11 2.05 Å | 1.53 |
| 4 | O1-C2-C3-O4 153°; C2-C3-C5-C6 -42°; C5-C6-C7-O8 -37°; C6-C7-O8-H16 -161°; C6-C7-N9-O10 143° | 1.97 |

**C#CCOC(=O)c1ccccc1**

| conformer | shape | ΔE (kcal/mol) |
| --- | --- | --- |
| 1 | C2-C3-O4-C5 180°; C3-O4-C5-O6 0°; O4-C5-C7-C8 0° | 0.00 |
| 2 | C2-C3-O4-C5 81°; C3-O4-C5-O6 3°; O4-C5-C7-C8 2° | 0.33 |

**Fc1ccc([C@H]2C=CCC[C@@H]2CCl)cc1**

| conformer | shape | ΔE (kcal/mol) |
| --- | --- | --- |
| 1 | C4-C5-C6-C7 134°; C10-C11-C12-Cl13 -63° | 0.00 |
| 2 | C4-C5-C6-C7 125°; C10-C11-C12-Cl13 67° | 0.78 |
| 3 | C4-C5-C6-C7 -29°; C10-C11-C12-Cl13 169° | 1.18 |
| 4 | C4-C5-C6-C7 -61°; C10-C11-C12-Cl13 166° | 3.51 |
| 5 | C4-C5-C6-C7 -37°; C10-C11-C12-Cl13 -76° | 4.86 |